# Conformers (computed, isolated molecules, atoms numbered as in the SMILES, hydrogens last, machine-learned potential, ±0.1 kcal/mol)

## CO[C@@](O)(CBr)c1ccc([N+](=O)[O-])cc1

conformer,shape,ΔE (kcal/mol)
1,C1-O2-C3-O4 54°; O2-C3-O4-H19 69°; O2-C3-C5-Br6 -68°; O2-C3-C7-C8 144°; C9-C10-N11-O12 179°,0.00
2,C1-O2-C3-O4 -64°; O2-C3-O4-H19 -63°; O2-C3-C5-Br6 56°; O2-C3-C7-C8 161°; C9-C10-N11-O12 -178°,2.03
3,C1-O2-C3-O4 58°; O2-C3-O4-H19 67°; O2-C3-C5-Br6 -179°; O2-C3-C7-C8 140°; C9-C10-N11-O12 0°,2.09
4,C1-O2-C3-O4 -59°; O2-C3-O4-H19 -64°; O2-C3-C5-Br6 174°; O2-C3-C7-C8 -35°; C9-C10-N11-O12 -1°,3.89
5,C1-O2-C3-O4 -58°; O2-C3-O4-H19 93°; O2-C3-C5-Br6 -85°; O2-C3-C7-C8 144°; C9-C10-N11-O12 -2°,4.57

## CO[C@@](O)(CBr)c1ccccc1

conformer,shape,ΔE (kcal/mol)
1,C1-O2-C3-O4 55°; O2-C3-O4-H16 68°; O2-C3-C5-Br6 -67°; O2-C3-C7-C8 144°,0.00
2,C1-O2-C3-O4 -63°; O2-C3-O4-H16 -69°; O2-C3-C5-Br6 55°; O2-C3-C7-C8 162°,2.36
3,C1-O2-C3-O4 59°; O2-C3-O4-H16 64°; O2-C3-C5-Br6 -177°; O2-C3-C7-C8 139°,2.47
4,C1-O2-C3-O4 55°; O2-C3-O4-H16 -90°; O2-C3-C5-Br6 178°; O2-C3-C7-C8 -31°,3.78

## CO[C@@](O)(CC#N)CC1CCC1

conformer,shape,ΔE (kcal/mol)
1,C1-O2-C3-O4 61°; O2-C3-O4-H16 59°; O2-C3-C5-C6 -67°; O2-C3-C8-C9 -54°; C3-C8-C9-C10 174°,0.00
2,C1-O2-C3-O4 -62°; O2-C3-O4-H16 -68°; O2-C3-C5-C6 53°; O2-C3-C8-C9 58°; C3-C8-C9-C10 73°,0.35
3,C1-O2-C3-O4 65°; O2-C3-O4-H16 56°; O2-C3-C5-C6 -180°; O2-C3-C8-C9 -55°; C3-C8-C9-C10 174°,0.53
4,C1-O2-C3-O4 -63°; O2-C3-O4-H16 -61°; O2-C3-C5-C6 56°; O2-C3-C8-C9 -179°; C3-C8-C9-C10 84°,0.56
5,C1-O2-C3-O4 51°; O2-C3-O4-H16 60°; O2-C3-C5-C6 -70°; O2-C3-C8-C9 -60°; C3-C8-C9-C10 69°,0.83

## CO[C@@](O)(CC#N)CN(C)C

conformer,shape,ΔE (kcal/mol)
1,C1-O2-C3-O4 -57°; O2-C3-O4-H15 -86°; O2-C3-C5-C6 55°; O2-C3-C8-N9 80°; C3-C8-N9-C10 -89°; hydrogen bond O4-H···N9 2.00 Å,0.00
2,C1-O2-C3-O4 -52°; O2-C3-O4-H15 -83°; O2-C3-C5-C6 -75°; O2-C3-C8-N9 78°; C3-C8-N9-C10 146°; hydrogen bond O4-H···N9 2.03 Å,2.20
3,C1-O2-C3-O4 -62°; O2-C3-O4-H15 -66°; O2-C3-C5-C6 168°; O2-C3-C8-N9 -72°; C3-C8-N9-C10 -146°,3.24
4,C1-O2-C3-O4 -171°; O2-C3-O4-H15 -85°; O2-C3-C5-C6 83°; O2-C3-C8-N9 73°; C3-C8-N9-C10 149°; hydrogen bond O4-H···N9 2.03 Å,3.98

## CO[C@@](O)(CC#N)CP(C)C

conformer,shape,ΔE (kcal/mol)
1,C1-O2-C3-O4 -60°; O2-C3-O4-H15 -70°; O2-C3-C5-C6 54°; O2-C3-C8-P9 62°; C3-C8-P9-C10 164°,0.00
2,C1-O2-C3-O4 68°; O2-C3-O4-H15 54°; O2-C3-C5-C6 -180°; O2-C3-C8-P9 -53°; C3-C8-P9-C10 -94°,3.56
3,C1-O2-C3-O4 -61°; O2-C3-O4-H15 -63°; O2-C3-C5-C6 -78°; O2-C3-C8-P9 -61°; C3-C8-P9-C10 -169°,3.71
4,C1-O2-C3-O4 -58°; O2-C3-O4-H15 -68°; O2-C3-C5-C6 38°; O2-C3-C8-P9 -76°; C3-C8-P9-C10 176°,3.88

## CO[C@@](O)(CC#N)CS(C)(=O)=O

conformer,shape,ΔE (kcal/mol)
1,C1-O2-C3-O4 -58°; O2-C3-O4-H16 -71°; O2-C3-C5-C6 52°; O2-C3-C8-S9 62°; C3-C8-S9-C10 -80°; hydrogen bond O4-H···O11 1.87 Å,0.00
2,C1-O2-C3-O4 -55°; O2-C3-O4-H16 -70°; O2-C3-C5-C6 -77°; O2-C3-C8-S9 62°; C3-C8-S9-C10 -79°; hydrogen bond O4-H···O11 1.89 Å,2.82
3,C1-O2-C3-O4 -58°; O2-C3-O4-H16 -67°; O2-C3-C5-C6 54°; O2-C3-C8-S9 58°; C3-C8-S9-C10 156°; hydrogen bond O4-H···O12 1.89 Å,3.97
4,C1-O2-C3-O4 57°; O2-C3-O4-H16 -170°; O2-C3-C5-C6 67°; O2-C3-C8-S9 -179°; C3-C8-S9-C10 92°; hydrogen bond O4-H···O12 1.92 Å,4.02
5,C1-O2-C3-O4 46°; O2-C3-O4-H16 67°; O2-C3-C5-C6 -71°; O2-C3-C8-S9 -59°; C3-C8-S9-C10 69°,4.72